Bonds broken and formed, computed (isolated molecules, 298.15 K, bond dissociation enthalpies in kJ/mol, machine-learned potential, ±3 kJ/mol)

CC(=O)NCCc1cccc([N+](=O)[O-])c1 + OO → O=[N+]([O-])c1cccc(O)c1 + CC(=O)NCCO
Broken: C-C in CC(=O)NCCc1cccc([N+](=O)[O-])c1 442.7, O-O in OO 209.5
Formed: C-O in O=[N+]([O-])c1cccc(O)c1 469.2, C-O in CC(=O)NCCO 405.0
ΔH = 652.2 - 874.2 = -222.0 kJ/mol